Calculated positions (Å) and forces (kcal/mol/Å, ±0.2), a distorted molecule. Atoms in the order of the SMILES, hydrogens last

**C=C/C=C/C(F)F**

Energy above the relaxed shape: 24.3 kcal/mol

atom x y z Fx Fy Fz
C1 -0.261 -1.732 1.974 122.9 -122.7 -43.0
C2 0.349 -1.294 0.864 -58.1 39.4 -8.2
C3 -0.186 -0.046 0.195 73.6 -59.3 -3.3
C4 0.348 0.404 -0.946 -56.0 40.9 30.0
C5 -0.132 1.743 -1.512 56.0 -31.6 115.8
F6 1.019 2.519 -1.534 -16.7 8.0 -14.7
F7 -0.615 1.560 -2.657 -32.8 5.4 -103.5
H8 -0.919 -1.276 2.521 -87.1 65.1 60.2
H9 0.103 -2.755 2.409 -17.1 46.9 -17.9
H10 1.053 -1.868 0.327 17.8 -12.8 -6.6
H11 -0.868 0.429 0.802 -37.3 33.6 17.3
H12 1.063 -0.144 -1.467 26.7 -15.1 -20.6
H13 -0.868 2.217 -0.843 8.4 2.2 -5.6